**Reaction thermochemistry (calculated, gas phase, 298.15 K, machine-learned potential, ±0.7 kcal/mol)**

{"reaction": "N#CCCS(N)(=O)=O + chlorine, ClCl ⇌ N#CCC(Cl)S(N)(=O)=O + hydrogen chloride, Cl", "delta_h_kcal_per_mol": -24.1, "gibbs_energy_of_reaction_kcal_per_mol": -23.4}
{"reaction": "N#CCCS(N)(=O)=O + water, O ⇌ NC(=O)CCS(N)(=O)=O", "delta_h_kcal_per_mol": -20.9, "gibbs_energy_of_reaction_kcal_per_mol": -8.7}
{"reaction": "C#Cc1csc(F)n1 + nitric acid, O[N+](=O)[O-] ⇌ C#Cc1nc(F)sc1[N+](=O)[O-] + water, O", "delta_h_kcal_per_mol": -21.2, "gibbs_energy_of_reaction_kcal_per_mol": -19.9}
{"reaction": "C#Cc1csc(F)n1 + hydrogen, [H][H] ⇌ C=Cc1csc(F)n1", "delta_h_kcal_per_mol": -45.0, "gibbs_energy_of_reaction_kcal_per_mol": -36.0}
{"reaction": "C[Si](C)(C)CC(CO)CC(=O)O ⇌ C[Si](C)(C)CC(C=O)CC(=O)O + hydrogen, [H][H]", "delta_h_kcal_per_mol": 17.3, "gibbs_energy_of_reaction_kcal_per_mol": 7.9}
{"reaction": "C[Si](C)(C)CC(CO)CC(=O)O + methane, C ⇌ CCC(CO)C[Si](C)(C)C + formic acid, O=CO", "delta_h_kcal_per_mol": 12.0, "gibbs_energy_of_reaction_kcal_per_mol": 9.5}
{"reaction": "CC(=O)CC(Cl)Cl + water, O ⇌ CC(O)(O)CC(Cl)Cl", "delta_h_kcal_per_mol": -6.4, "gibbs_energy_of_reaction_kcal_per_mol": 6.0}
{"reaction": "CC(=O)CC(Cl)Cl + hydrogen, [H][H] ⇌ CC(O)CC(Cl)Cl", "delta_h_kcal_per_mol": -15.7, "gibbs_energy_of_reaction_kcal_per_mol": -6.6}
{"reaction": "CS(=O)(=O)c1ccc(Br)cc1 + chlorine, ClCl ⇌ O=S(=O)(CCl)c1ccc(Br)cc1 + hydrogen chloride, Cl", "delta_h_kcal_per_mol": -23.1, "gibbs_energy_of_reaction_kcal_per_mol": -22.3}
{"reaction": "CS(=O)(=O)c1ccc(Br)cc1 + chlorine, ClCl ⇌ CS(=O)(=O)c1ccc(Br)c(Cl)c1 + hydrogen chloride, Cl", "delta_h_kcal_per_mol": -26.3, "gibbs_energy_of_reaction_kcal_per_mol": -25.6}
{"reaction": "CCc1nc(C2CC2)co1 + chlorine, ClCl ⇌ ClCCc1nc(C2CC2)co1 + hydrogen chloride, Cl", "delta_h_kcal_per_mol": -27.5, "gibbs_energy_of_reaction_kcal_per_mol": -27.2}
{"reaction": "CCc1nc(C2CC2)co1 + chlorine, ClCl ⇌ CCc1nc(C2CC2)c(Cl)o1 + hydrogen chloride, Cl", "delta_h_kcal_per_mol": -26.3, "gibbs_energy_of_reaction_kcal_per_mol": -25.9}
{"reaction": "O=C1OC(C(F)(F)F)CC1S + chlorine, ClCl ⇌ O=C1OC(Cl)(C(F)(F)F)CC1S + hydrogen chloride, Cl", "delta_h_kcal_per_mol": -26.9, "gibbs_energy_of_reaction_kcal_per_mol": -26.2}
{"reaction": "O=C1OC(C(F)(F)F)CC1S + chlorine, ClCl ⇌ O=C1OC(C(F)(F)F)CC1(S)Cl + hydrogen chloride, Cl", "delta_h_kcal_per_mol": -25.5, "gibbs_energy_of_reaction_kcal_per_mol": -24.6}
{"reaction": "Nc1ccc(C2NC(=O)C2c2cccs2)cc1 + chlorine, ClCl ⇌ Nc1ccc(C2NC(=O)C2(Cl)c2cccs2)cc1 + hydrogen chloride, Cl", "delta_h_kcal_per_mol": -28.2, "gibbs_energy_of_reaction_kcal_per_mol": -27.4}
{"reaction": "Nc1ccc(C2NC(=O)C2c2cccs2)cc1 + chlorine, ClCl ⇌ Nc1ccc(C2NC(=O)C2c2cccs2)cc1Cl + hydrogen chloride, Cl", "delta_h_kcal_per_mol": -30.6, "gibbs_energy_of_reaction_kcal_per_mol": -29.6}